Acidities, computed (isolated molecules, 298.15 K, ±0.5 kcal/mol)

**C[Si](C)(C)c1ccn[nH]1**

ion formed,atom,deprotonation enthalpy (kcal/mol)
C[Si](C)(C)c1ccn[n-]1,N,351.0

**CC(=O)C1CC(CO)OC1=O**

ion formed,atom,deprotonation enthalpy (kcal/mol)
CC(=O)[C-]1CC(CO)OC1=O,C,334.9
[CH2-]C(=O)C1CC(CO)OC1=O,C,354.6
CC(=O)C1CC(C[O-])OC1=O,O,355.4